Geometry of C=C[C@@H](CC#N)O/C=C/[S@@](C)=O, C8H11NO2S (computed, gas phase, Å, at the energy minimum)

Rotational constants (GHz): 1.837, 0.334, 0.321

23
C8H11NO2S
H 1.4585 -1.3737 2.5449
H -1.3735 -2.1924 -0.5522
S -1.4330 -0.7081 -2.8735
C 0.9211 -0.4352 2.6711
H 1.0727 0.1618 0.6065
H -0.2799 0.6348 -1.1699
C 0.2828 -0.0398 1.3363
C -0.2377 2.3907 1.1789
C -0.7138 -0.3455 -1.2951
H -1.5910 0.9496 1.9074
O -1.9041 -2.1118 -2.8285
C 1.8491 0.5927 3.1335
H 0.5797 0.2635 -3.7191
H -0.8889 3.2338 1.3538
H 0.7412 2.5952 0.7643
C 0.1076 -0.7144 -3.8005
C -0.8658 -1.2622 -0.3366
O -0.4407 -1.2014 0.9444
C -0.6148 1.1516 1.4814
N 2.5879 1.4179 3.4632
H 0.1436 -0.5876 3.4190
H -0.1460 -0.9236 -4.8368
H 0.7449 -1.4958 -3.3926